# Calculated electron affinities of radicals (gas phase, 298.15 K, ±0.03 eV)

radical: anion | electron affinity (eV)
COc1nsnc1N[NH]: COc1nsnc1N[NH-] | 0.931
COc1noc(N[NH])c1C(C#CSC)=C(N)c1cccc(F)c1: COc1noc(N[NH-])c1C(C#CSC)=C(N)c1cccc(F)c1 | 1.116
COc1oc(O)nc1[NH]: COc1oc(O)nc1[NH-] | 1.226
COc1oncc1NC(=O)Nc1ccc(C(N)=O)c(N[NH])c1: COc1oncc1NC(=O)Nc1ccc(C(N)=O)c(N[NH-])c1 | 1.438
COc1nsnc1[N]N: COc1nsnc1[N-]N | 1.547
COc1oc([O])nc1N: COc1oc([O-])nc1N | 1.798
COc1noc([N]N)c1C(C#CSC)=C(N)c1cccc(F)c1: COc1noc([N-]N)c1C(C#CSC)=C(N)c1cccc(F)c1 | 2.094
COc1oncc1NC(=O)Nc1ccc(C(N)=O)c([N]N)c1: COc1oncc1NC(=O)Nc1ccc(C(N)=O)c([N-]N)c1 | 2.118
COc1noc(NN)c1C(C#CSC)=C([NH])c1cccc(F)c1: COc1noc(NN)c1C(C#CSC)=C([NH-])c1cccc(F)c1 | 2.291
COc1noc(C[O])n1: COc1noc(C[O-])n1 | 2.559
COc1oncc1[N]C(=O)Nc1ccc(C(N)=O)c(NN)c1: COc1oncc1[N-]C(=O)Nc1ccc(C(N)=O)c(NN)c1 | 2.898
COc1oncc1NC(=O)[N]c1ccc(C(N)=O)c(NN)c1: COc1oncc1NC(=O)[N-]c1ccc(C(N)=O)c(NN)c1 | 3.245
COc1oncc1NC(=O)Nc1ccc(C([NH])=O)c(NN)c1: COc1oncc1NC(=O)Nc1ccc(C([NH-])=O)c(NN)c1 | 3.265
COc1nocc1C([O])(C=O)c1ccc(B(O)O)cc1C(F)F: COc1nocc1C([O-])(C=O)c1ccc(B(O)O)cc1C(F)F | 3.318
COc1nocc1C(O)(C=O)c1ccc(B([O])O)cc1C(F)F: COc1nocc1C(O)(C=O)c1ccc(B([O-])O)cc1C(F)F | 3.705